# Enthalpies of isomers (computed, gas phase, 298.15 K)

## C16H19ClN2O2S (±1.3 kJ/mol)

isomer,relative enthalpy (kJ/mol)
CSCC(=O)c1ccc(N[C@@H]2C[C@@H]3C[C@@H]3C2)c(Cl)c1/C=N\O,5.0
CSCC(=O)c1ccc(N[C@@H]2C[C@@H]3C[C@@H]3C2)c(Cl)c1/C=N/O,0.0

## C11H11Br (±2 kJ/mol)

isomer,relative enthalpy (kJ/mol)
C#Cc1cc(Br)cc(C(C)C)c1,71.1
C=C(Br)/C=C/c1ccc(C)cc1,0.0

## C10H14ClNO2 (±1 kJ/mol)

isomer,relative enthalpy (kJ/mol)
Nc1ccc([C@@H](O)[C@H](O)CCCl)cc1,0.0
Nc1ccc([C@@H](O)[C@@H](O)CCCl)cc1,5.5

## C6H11F (±0.7 kJ/mol)

isomer,relative enthalpy (kJ/mol)
CC/C=C/CCF,0.0
CC/C=C\CCF,5.3

## C7H14OSSi (±0.8 kJ/mol)

isomer,relative enthalpy (kJ/mol)
C[S@@](=O)[C@@H]1CCC=C[C@H]1[SiH3],6.1
C[S@@](=O)[C@H]1CCC=C[C@@H]1[SiH3],0.9
C[S@@](=O)[C@H]1CCC=C[C@H]1[SiH3],0.0
C[S@@](=O)[C@@H]1CCC=C[C@@H]1[SiH3],2.8

## C5H10N2O3 (±1.9 kJ/mol)

isomer,relative enthalpy (kJ/mol)
NC(=O)[C@@](N)(O)C[C@H]1CO1,137.6
NC(=O)CC(=O)NCCO,12.2
CNC(=O)[C@@H](N)CC(=O)O,0.0
NC[C@@H](C[N+](=O)[O-])[C@H]1CO1,483.0
CO/C(CO)=N/CC(N)=O,130.0
CN(CO)C(=O)CC(N)=O,25.0
CC(=O)O[C@@H](CN)C(N)=O,23.0
CN(C)/C=C(\O)C[N+](=O)[O-],454.1
C[C@@H](CCC(N)=O)[N+](=O)[O-],272.0
NC(=O)CNC(=O)CCO,8.6
NC(=O)N1CCO[C@@H](O)C1,66.2
NC(=O)C[C@@](N)(O)[C@@H]1CO1,141.7

## C10H11NO (±2 kJ/mol)

isomer,relative enthalpy (kJ/mol)
C=C/C=N/c1ccc(OC)cc1,25.2
C=CC/C=C/C=N/c1ccco1,94.4
OC/C=C/C=N/c1ccccc1,0.0
COc1ccc(/C=C/C=N)cc1,0.6

## C12H9FO (±3 kJ/mol)

isomer,relative enthalpy (kJ/mol)
O=C1C=CC=C[C@@H]1c1ccc(F)cc1,104.2
Oc1cccc(-c2ccc(F)cc2)c1,10.5
F/C=C\c1cccc(-c2ccco2)c1,128.8
CC(=O)c1cccc2ccc(F)cc12,0.0
Fc1ccc(Oc2ccccc2)cc1,64.5